**Isomers (computed, gas phase, 298.15 K, ±0.3 kcal/mol)**

C6H11B

isomer,enthalpy above the lowest of these (kcal/mol)
C=CCBC(=C)C,0.0
C=CBCCC=C,3.2

C11H18F3NO2S

isomer,enthalpy above the lowest of these (kcal/mol)
NS(=O)(=O)[C@H]1CC[C@H]2CCC[C@@H](C(F)(F)F)[C@@H]2C1,0.0
NS(=O)(=O)[C@H]1CC[C@H]2CCC[C@@H](C(F)(F)F)[C@H]2C1,0.2
NS(=O)(=O)[C@H]1CC[C@H]2CCC[C@H](C(F)(F)F)[C@H]2C1,1.4
NS(=O)(=O)[C@H]1CC[C@@H]2CCC[C@H](C(F)(F)F)[C@@H]2C1,2.0